Reaction thermochemistry (calculated, gas phase, 298.15 K, machine-learned potential, ±3 kJ/mol)

reaction	reaction enthalpy (kJ/mol)	ΔG (kJ/mol)
FC(F)(F)N1CCCC(Cl)C1 + Cl ⇌ FC(F)(F)N1CCCCC1 + ClCl	128.7	126.6
FC(F)(F)N1CCC(Cl)CC1 + Cl ⇌ FC(F)(F)N1CCCCC1 + ClCl	130.7	128.0